Distorted molecules, calculated positions (bohr) and forces (hartree/bohr, ±0.00018). Atoms in the order of the SMILES, hydrogens last

# CC(C)(C)C[C@@H](C(=O)O)c1ccccc1

Energy above the relaxed shape: 0.0840 hartree

Positions:
C1 4.220 -2.068 2.635
C2 4.113 0.223 0.903
C3 4.258 2.597 2.517
C4 6.383 0.223 -0.763
C5 1.733 0.190 -0.675
C6 -0.863 0.424 0.632
C7 -1.530 3.182 1.353
O8 -1.015 5.070 0.023
O9 -2.674 3.514 3.486
C10 -3.024 -0.504 -0.786
C11 -4.492 -2.588 -0.014
C12 -6.473 -3.515 -1.291
C13 -6.964 -2.444 -3.701
C14 -5.699 -0.534 -4.618
C15 -3.634 0.426 -3.075
H16 3.897 -3.804 1.514
H17 5.941 -2.385 3.506
H18 2.579 -2.040 3.961
H19 2.452 2.467 4.066
H20 4.116 4.267 1.517
H21 5.913 2.529 3.792
H22 8.048 0.042 0.099
H23 6.245 -1.483 -1.956
H24 6.355 1.969 -1.996
H25 1.607 -1.715 -1.742
H26 1.790 1.644 -2.150
H27 -0.809 -0.658 2.555
H28 -3.146 5.142 3.566
H29 -4.129 -3.535 2.068
H30 -7.537 -5.136 -0.654
H31 -8.657 -3.331 -4.916
H32 -6.066 0.402 -6.388
H33 -2.605 2.052 -3.835

Forces:
C1 -0.0597 -0.0167 -0.0230
C2 0.0038 0.0094 0.0275
C3 -0.0472 -0.0449 0.0817
C4 -0.0609 0.0053 -0.0756
C5 -0.0222 -0.0288 -0.0332
C6 0.0214 0.0122 0.0731
C7 0.0442 0.0416 -0.0627
O8 -0.0102 -0.0473 0.0203
O9 -0.0008 -0.0892 0.0296
C10 -0.0203 -0.0373 -0.0115
C11 0.0264 -0.0214 0.0979
C12 -0.0122 -0.0039 -0.0368
C13 -0.0943 -0.0821 -0.0098
C14 0.0662 0.0599 0.0093
C15 -0.0185 0.0273 -0.0542
H16 0.0010 0.0063 0.0001
H17 0.0340 0.0036 0.0249
H18 0.0190 0.0009 -0.0018
H19 0.0471 0.0099 -0.0413
H20 -0.0017 0.0355 -0.0203
H21 -0.0047 0.0036 -0.0110
H22 0.0656 0.0004 0.0436
H23 0.0013 0.0086 -0.0051
H24 0.0040 -0.0208 0.0105
H25 0.0057 0.0278 0.0150
H26 0.0025 -0.0005 0.0024
H27 -0.0014 0.0179 -0.0334
H28 -0.0207 0.0807 0.0051
H29 -0.0036 0.0271 -0.0552
H30 -0.0001 0.0027 0.0019
H31 0.0400 0.0213 0.0301
H32 -0.0020 -0.0034 -0.0021
H33 -0.0017 -0.0058 0.0039

# O=C(COC(F)(F)F)C[C@@H](O)Oc1ccccc1

Energy above the relaxed shape: 0.0820 hartree

Positions:
O1 -2.121 -3.262 -3.765
C2 -1.300 -3.775 -1.822
C3 -2.893 -4.694 0.311
O4 -1.810 -6.107 2.264
C5 -1.223 -8.387 1.327
F6 0.047 -9.455 3.284
F7 0.016 -8.628 -0.678
F8 -3.341 -9.801 1.270
C9 1.557 -3.008 -1.051
C10 1.936 -0.206 -1.574
O11 1.540 0.492 -4.165
O12 0.053 1.226 -0.155
C13 0.404 3.621 0.324
C14 -0.929 4.537 2.239
C15 -0.707 7.115 2.881
C16 0.811 8.709 1.600
C17 2.323 7.646 -0.453
C18 2.086 5.058 -0.906
H19 -4.583 -5.606 -0.684
H20 -3.733 -2.967 1.321
H21 2.685 -4.026 -2.437
H22 1.880 -3.297 0.709
H23 3.745 0.417 -1.101
H24 0.118 -0.266 -4.797
H25 -2.288 3.394 3.157
H26 -2.035 7.865 4.337
H27 0.988 10.635 2.093
H28 3.623 8.928 -1.434
H29 3.199 4.362 -2.465

Forces:
O1 -0.0438 0.0147 -0.0933
C2 0.0877 0.0130 0.1086
C3 -0.0737 0.0311 -0.0015
O4 0.0136 0.0103 -0.0376
C5 -0.0331 -0.0454 0.1253
F6 0.0160 -0.0011 -0.0127
F7 0.0234 0.0078 -0.0503
F8 -0.0043 0.0008 -0.0254
C9 -0.0571 0.0251 -0.1340
C10 -0.0658 0.0197 -0.0391
O11 0.0644 0.0150 0.0341
O12 0.0055 -0.0863 -0.0108
C13 0.0130 -0.0079 0.0017
C14 -0.0267 0.0524 0.0375
C15 -0.0441 -0.0156 0.0258
C16 0.0432 -0.0174 -0.0486
C17 -0.0225 0.0160 0.0437
C18 0.0481 0.0558 -0.0469
H19 0.0199 0.0026 0.0211
H20 0.0155 -0.0201 -0.0195
H21 0.0088 -0.0021 0.0092
H22 0.0261 -0.0302 0.1149
H23 0.0300 0.0100 0.0089
H24 -0.0444 -0.0272 -0.0135
H25 -0.0086 -0.0106 0.0096
H26 0.0166 -0.0074 -0.0100
H27 -0.0002 0.0172 0.0025
H28 -0.0057 -0.0137 0.0003
H29 -0.0017 -0.0067 -0.0001

# O=C(Cc1ccccc1)[C@@H](O)OC(F)(F)F

Energy above the relaxed shape: 0.1718 hartree

Positions:
O1 4.372 -2.505 2.598
C2 3.097 -0.807 1.223
C3 2.363 -1.442 -1.605
C4 -0.538 -1.802 -1.760
C5 -2.192 0.097 -2.181
C6 -4.710 -0.572 -2.549
C7 -5.772 -2.816 -1.721
C8 -4.078 -4.541 -0.595
C9 -1.596 -4.021 -0.613
C10 2.126 1.563 2.555
O11 2.783 1.414 5.334
O12 3.999 3.417 1.482
C13 2.991 5.731 1.368
F14 1.722 6.355 3.406
F15 0.702 5.287 -0.540
F16 4.410 7.139 0.483
H17 2.753 0.367 -2.416
H18 3.387 -2.786 -2.249
H19 -1.500 1.634 -3.154
H20 -6.190 1.115 -3.382
H21 -7.787 -3.085 -1.795
H22 -4.651 -6.364 -0.064
H23 -0.204 -5.580 0.256
H24 0.418 1.835 1.838
H25 4.026 -0.028 5.316

Forces:
O1 -0.0586 0.0882 -0.0669
C2 0.0474 -0.1189 0.0494
C3 -0.0851 0.1171 0.0857
C4 0.0277 -0.0422 0.0625
C5 -0.0156 -0.0237 -0.0427
C6 -0.0735 0.0635 -0.0084
C7 0.0168 0.0088 0.0067
C8 -0.0305 0.0107 -0.0215
C9 0.0826 -0.0309 0.0078
C10 0.1552 -0.0283 0.0611
O11 -0.0182 -0.0162 -0.0689
O12 -0.0275 -0.0143 0.0180
C13 -0.1613 -0.1664 0.0195
F14 0.0104 0.0187 0.0018
F15 0.0406 0.0219 0.0270
F16 0.1063 0.1387 -0.0636
H17 0.0062 0.0091 -0.0213
H18 0.0674 -0.0926 -0.0417
H19 0.0107 0.0437 -0.0089
H20 0.0462 -0.0522 0.0242
H21 -0.0003 -0.0050 -0.0032
H22 -0.0115 -0.0178 0.0142
H23 -0.0308 0.0386 -0.0233
H24 -0.0835 0.0301 -0.0060
H25 -0.0210 0.0192 -0.0013

# O=C(CCC(=O)C(F)F)c1cccs1

Energy above the relaxed shape: 0.2345 hartree

Positions:
O1 -1.592 2.010 -0.890
C2 -0.439 0.679 0.169
C3 -0.230 -2.203 0.144
C4 -1.632 -3.107 -2.077
C5 -0.980 -1.946 -4.399
O6 1.446 -1.548 -4.980
C7 -2.667 -0.527 -6.185
F8 -4.505 -2.516 -6.821
F9 -1.940 0.048 -8.511
C10 0.936 1.764 2.873
C11 2.269 0.726 4.328
C12 3.421 2.244 6.428
C13 2.310 4.716 5.957
S14 0.548 4.878 3.263
H15 1.917 -2.365 -0.176
H16 -0.632 -3.429 1.927
H17 -1.734 -5.126 -2.422
H18 -3.774 -2.648 -1.899
H19 -3.509 1.031 -5.630
H20 2.774 -1.066 4.664
H21 4.455 1.694 7.740
H22 2.426 6.754 7.258

Forces:
O1 -0.1367 0.1492 -0.1562
C2 0.1388 -0.1451 0.2404
C3 0.0515 -0.0122 0.0051
C4 -0.0922 -0.0231 0.0041
C5 0.1655 0.0729 -0.0755
O6 -0.1036 -0.0260 0.0275
C7 -0.0221 -0.1193 -0.0592
F8 0.0058 0.0252 0.0236
F9 0.0371 0.0022 -0.0018
C10 -0.1693 0.0838 -0.2435
C11 0.1804 -0.0720 0.2232
C12 -0.1587 0.1153 -0.1691
C13 0.0389 0.0281 0.0661
S14 -0.0024 0.0262 0.0149
H15 -0.0289 -0.0074 0.0025
H16 0.0020 0.0373 -0.0272
H17 0.0085 -0.0069 0.0053
H18 0.0305 -0.0066 0.0064
H19 -0.0479 0.0693 0.0487
H20 0.0103 -0.0747 -0.0123
H21 0.0915 -0.0478 0.1183
H22 0.0011 -0.0683 -0.0413

# O=Cc1cccc(CC(=O)O)c1

Energy above the relaxed shape: 0.1690 hartree

Positions:
O1 3.780 -0.407 -6.096
C2 3.433 -2.290 -4.917
C3 1.644 -2.126 -2.488
C4 1.241 -4.609 -1.053
C5 -0.434 -3.962 0.759
C6 -1.374 -1.809 1.664
C7 -0.867 0.503 -0.165
C8 -2.024 2.866 0.869
C9 -1.139 3.739 3.455
O10 -0.096 2.541 4.922
O11 -1.979 6.435 3.751
C12 0.636 0.262 -1.835
H13 4.351 -4.391 -5.096
H14 2.253 -6.037 -1.805
H15 -0.729 -5.807 2.162
H16 -2.591 -1.617 3.201
H17 -4.117 2.436 0.976
H18 -1.601 4.153 -0.528
H19 -1.215 6.685 5.376
H20 1.182 1.692 -3.038

Forces:
O1 0.0152 -0.0016 -0.0253
C2 -0.0249 -0.0293 0.0696
C3 0.0419 -0.0866 -0.0215
C4 -0.0032 0.1876 -0.0754
C5 -0.0160 -0.1392 0.1145
C6 0.0179 0.0748 -0.0958
C7 -0.1690 -0.0296 0.2829
C8 -0.0259 -0.0331 0.0046
C9 -0.0637 0.0753 -0.0825
O10 0.0397 -0.0296 0.0652
O11 0.0274 -0.0672 0.0025
C12 0.1460 -0.0659 -0.1745
H13 -0.0144 0.0457 -0.0089
H14 0.0195 -0.0589 -0.0071
H15 -0.0037 0.0460 -0.0296
H16 -0.0138 -0.0004 0.0214
H17 0.0207 0.0167 -0.0002
H18 -0.0034 0.0461 -0.0231
H19 -0.0023 0.0147 0.0091
H20 0.0120 0.0347 -0.0257

# COCCOS(=O)(=O)O

Energy above the relaxed shape: 0.0203 hartree

Positions:
C1 2.644 -2.591 -0.793
O2 2.215 0.012 -1.139
C3 1.864 1.421 1.308
C4 -0.759 1.002 2.423
O5 -2.748 2.208 0.949
S6 -3.689 0.686 -1.351
O7 -3.616 -2.062 -1.082
O8 -6.034 1.842 -1.861
O9 -1.844 1.586 -3.499
H10 2.882 -3.439 -2.640
H11 4.359 -2.845 0.325
H12 0.955 -3.515 -0.003
H13 2.343 3.402 0.775
H14 3.398 0.740 2.693
H15 -0.634 1.881 4.198
H16 -1.294 -1.002 2.658
H17 -0.129 0.846 -3.056

Forces:
C1 -0.0079 -0.0097 0.0024
O2 -0.0029 0.0267 0.0258
C3 0.0277 -0.0236 -0.0236
C4 0.0105 -0.0090 -0.0227
O5 0.0307 -0.0103 0.0361
S6 -0.0381 -0.0268 -0.0444
O7 0.0161 0.0475 0.0084
O8 -0.0040 -0.0018 -0.0055
O9 0.0142 -0.0186 0.0136
H10 0.0043 0.0022 -0.0041
H11 -0.0037 -0.0048 0.0016
H12 0.0088 0.0018 0.0050
H13 -0.0124 -0.0141 0.0076
H14 -0.0247 0.0075 -0.0192
H15 -0.0122 0.0146 0.0249
H16 0.0082 0.0095 -0.0017
H17 -0.0145 0.0087 -0.0041